## Tautomers (calculated, gas phase, 298.15 K, from a machine-learned potential, ±0.5 kcal/mol)

| tautomer A | tautomer B | ΔH (A to B) (kcal/mol) | ΔG (A to B) (kcal/mol) |
| --- | --- | --- | --- |
| COCN(C)C(O)=CC(C)(C)C | COCN(C)C(=O)CC(C)(C)C | -24.8 | -24.8 |